Geometry and vibrations (calculated, gas phase, Å, at the energy minimum)

Cc1cccc(/C=C/B(O)O)c1, C9H11BO2

23
C9H11BO2
C -1.191 0.053 -1.035
C -1.784 -0.663 1.610
H 3.130 1.414 -3.704
H 5.013 0.959 -1.019
O 4.108 0.770 -0.766
H -1.319 -1.655 3.461
B 3.252 0.929 -1.814
C 1.243 0.264 -0.423
C -0.475 -0.383 1.217
C -0.158 -0.021 -0.093
O 3.786 1.324 -3.013
C 1.737 0.659 -1.610
C -2.495 -0.227 -0.660
H 1.048 0.790 -2.440
C -2.792 -0.583 0.654
H 0.323 -0.447 1.948
C -2.093 -1.017 3.038
H -3.046 -1.537 3.114
H -2.153 -0.119 3.654
H -3.814 -0.802 0.935
H 1.943 0.142 0.398
H -0.976 0.324 -2.058
H -3.288 -0.172 -1.393

Vibrational wavenumbers, cm⁻¹: 19, 22, 76, 83, 95, 204, 207, 258, 263, 361, 439, 473, 484, 507, 516, 526, 568, 624, 655, 705, 761, 791, 856, 861, 903, 925, 932, 993, 1011, 1016, 1022, 1023, 1034, 1065, 1116, 1188, 1193, 1232, 1282, 1316, 1345, 1355, 1381, 1418, 1425, 1457, 1496, 1504, 1532, 1635, 1649, 1674, 3040, 3106, 3126, 3128, 3146, 3161, 3174, 3188, 3203, 3864, 3898
Zero-point energy: 116.5 kcal/mol
Entropy at 298.15 K (vibrations below 60 cm^-1 counted as 60): 457.2 J/(mol K)
Rotational constants (GHz): 2.489, 0.374, 0.326

Cc1cccc(/C=C\B(O)O)c1, C9H11BO2

23
C9H11BO2
O 0.308 -1.652 -1.892
H 0.228 -1.698 -4.256
O 0.604 -0.838 -4.058
C 0.887 0.206 2.537
H 1.895 1.244 -3.044
H -2.881 -1.223 2.048
C 1.366 0.708 -2.263
C 1.494 0.679 1.382
H 1.458 0.129 3.452
H 0.390 -1.435 -0.960
C 1.431 1.253 -1.035
H -1.156 0.496 -0.715
H -2.987 -0.738 0.353
H -3.269 0.441 1.630
H -0.918 -0.537 3.428
B 0.716 -0.642 -2.713
C 0.769 0.759 0.189
C -0.580 0.396 0.197
H 2.535 0.972 1.393
H 2.031 2.146 -0.893
C -2.666 -0.422 1.344
C -1.204 -0.072 1.353
C -0.451 -0.172 2.522

Vibrational wavenumbers, cm⁻¹: 32, 37, 49, 81, 172, 196, 217, 273, 320, 385, 430, 454, 504, 509, 533, 554, 612, 664, 690, 718, 724, 773, 790, 834, 914, 932, 944, 997, 1016, 1022, 1023, 1034, 1050, 1066, 1114, 1161, 1188, 1214, 1269, 1314, 1323, 1343, 1418, 1419, 1454, 1457, 1497, 1503, 1524, 1627, 1651, 1666, 3040, 3108, 3126, 3130, 3149, 3172, 3174, 3182, 3201, 3839, 3856
Zero-point energy: 116.8 kcal/mol
Entropy at 298.15 K (vibrations below 60 cm^-1 counted as 60): 450.0 J/(mol K)
Rotational constants (GHz): 1.596, 0.588, 0.480

C#Cc1ccc(Cc2ccccc2)s1, C13H10S

24
C13H10S
C -0.890 4.434 -1.585
C 0.177 0.973 -0.836
H -0.116 -4.169 -0.836
H 2.760 -2.664 1.956
C 1.418 -3.544 0.530
H 1.336 -0.686 2.351
C 1.822 -2.563 1.429
H -0.893 0.305 2.206
H 0.847 2.361 -2.431
H -1.537 -2.191 -0.433
C 0.206 -3.409 -0.138
C -0.718 1.003 0.198
C 1.018 -1.451 1.654
C -1.042 -0.078 1.194
C -0.596 -2.296 0.091
H -1.260 6.539 -2.349
C -0.663 3.124 -1.100
H -2.098 -0.341 1.110
C -0.197 -1.306 0.988
C 0.210 2.182 -1.579
S -1.528 2.520 0.269
C -1.090 5.555 -1.990
H 0.791 0.112 -1.053
H 2.042 -4.409 0.353

Vibrational wavenumbers, cm⁻¹: 14, 32, 59, 97, 124, 223, 225, 252, 327, 406, 411, 449, 472, 515, 527, 573, 582, 598, 629, 666, 672, 709, 728, 752, 795, 818, 837, 859, 895, 933, 945, 988, 1006, 1019, 1042, 1050, 1100, 1130, 1169, 1172, 1199, 1205, 1233, 1249, 1333, 1334, 1363, 1377, 1487, 1489, 1508, 1534, 1580, 1634, 1655, 2161, 3036, 3075, 3172, 3173, 3187, 3197, 3208, 3216, 3230, 3462
Zero-point energy: 115.9 kcal/mol
Entropy at 298.15 K (vibrations below 60 cm^-1 counted as 60): 462.8 J/(mol K)
Rotational constants (GHz): 2.057, 0.275, 0.265

CC(=O)O[C@@H](Cc1ccc(Cl)cc1)[S@@](C)=O, C11H13ClO3S

29
C11H13ClO3S
C 0.845 -0.924 0.593
C -2.623 -0.350 -2.169
H -1.007 2.473 -3.127
C 0.859 -1.189 -0.901
C 0.163 1.132 1.565
H 0.314 2.980 0.550
C -1.152 1.494 -2.694
H -3.610 -0.788 -2.193
H 0.782 -2.267 -1.045
H 1.772 -0.482 3.282
Cl -3.737 1.765 -3.424
O 1.843 -3.304 1.115
H 0.892 1.247 -2.107
H -0.095 -1.230 1.052
H 1.816 -0.860 -1.310
H 1.506 2.768 1.826
C 1.680 -1.547 3.080
H 0.656 -1.886 3.220
C -1.553 -1.030 -1.601
H -0.197 3.105 2.249
H -1.714 -2.013 -1.177
H 2.359 -2.106 3.719
O -0.756 0.602 2.124
C -0.092 0.799 -2.122
C -2.411 0.910 -2.711
S 2.182 -1.886 1.391
C 0.466 2.597 1.558
O 1.089 0.458 0.828
C -0.277 -0.468 -1.572

Vibrational wavenumbers, cm⁻¹: 21, 29, 39, 49, 52, 69, 93, 127, 156, 184, 209, 244, 268, 288, 314, 327, 351, 381, 416, 423, 454, 478, 538, 595, 641, 645, 664, 701, 726, 807, 825, 843, 849, 879, 944, 955, 966, 973, 983, 1009, 1036, 1049, 1071, 1106, 1109, 1120, 1125, 1197, 1208, 1231, 1252, 1267, 1312, 1330, 1337, 1344, 1376, 1410, 1439, 1451, 1471, 1479, 1486, 1488, 1532, 1622, 1647, 1816, 3049, 3054, 3064, 3094, 3116, 3140, 3157, 3162, 3178, 3180, 3184, 3210, 3213
Zero-point energy: 139.6 kcal/mol
Entropy at 298.15 K (vibrations below 60 cm^-1 counted as 60): 561.5 J/(mol K)
Rotational constants (GHz): 0.822, 0.216, 0.190